Calculated positions (Å), displacements from the relaxed shape (Å), forces (kcal/mol/Å, ±0.2) and work on the way back, half of force times distance (kcal/mol), distorted molecules. Atoms in the order of the SMILES, hydrogens last

## COc1ccc(P(C)C)o1

atom x y z dx dy dz Fx Fy Fz work
C1 -3.070 1.409 -1.632 0.000 0.000 0.000 -0.6 0.1 -1.2 0.0
O2 -1.920 0.576 -1.592 0.000 0.000 0.000 -14.2 7.8 -5.4 0.0
C3 -1.226 0.688 -0.460 0.000 0.000 0.000 -152.4 118.1 2.0 0.0
C4 -1.365 1.435 0.668 0.000 0.000 0.000 -13.7 23.5 22.8 0.0
C5 -0.256 1.050 1.492 0.000 0.000 0.000 -10.3 6.8 -2.1 0.0
C6 0.460 0.115 0.816 0.000 0.000 0.000 -20.2 8.4 -12.5 0.0
P7 1.952 -0.784 1.256 0.000 0.000 0.000 -9.1 0.7 -11.0 0.0
C8 2.961 -0.479 -0.250 0.000 0.000 0.000 2.3 -0.1 1.0 0.0
C9 1.406 -2.501 0.886 0.000 0.000 0.000 1.8 -0.6 1.2 0.0
O10 -0.281 -0.017 -0.419 -0.129 0.095 -0.006 217.9 -164.6 4.9 21.9
H11 -2.787 2.458 -1.548 0.000 0.000 0.000 -0.1 -0.1 -0.1 0.0
H12 -3.540 1.228 -2.592 0.000 0.000 0.000 -0.4 0.2 0.1 0.0
H13 -3.756 1.150 -0.825 0.000 0.000 0.000 -0.1 0.1 -0.3 0.0
H14 -2.137 2.149 0.886 0.000 0.000 0.000 0.5 0.8 1.8 0.0
H15 -0.014 1.423 2.473 0.000 0.000 0.000 -0.5 0.3 0.0 0.0
H16 2.407 -0.700 -1.160 0.000 0.000 0.000 -0.3 -0.3 -0.2 0.0
H17 3.851 -1.106 -0.209 0.000 0.000 0.000 0.2 0.0 -0.5 0.0
H18 3.279 0.563 -0.267 0.000 0.000 0.000 -0.3 -0.3 0.0 0.0
H19 0.960 -2.578 -0.105 0.000 0.000 0.000 0.2 0.1 -0.3 0.0
H20 2.270 -3.164 0.944 0.000 0.000 0.000 -0.3 -0.4 -0.3 0.0
H21 0.681 -2.818 1.632 0.000 0.000 0.000 -0.1 0.0 0.1 0.0

Sum of the work: 21.9 kcal/mol. Energy above the relaxed shape: 18.9 kcal/mol

## C#CC#[N+][O-]

atom x y z dx dy dz Fx Fy Fz work
C1 -0.879 -1.638 0.046 -0.035 0.062 0.052 -118.2 -235.1 -17.3 5.7
C2 -0.340 -0.645 0.122 -0.032 -0.029 0.126 106.9 199.3 3.8 4.4
C3 0.245 0.582 -0.002 -0.048 -0.022 0.001 88.9 160.9 0.9 3.9
N4 0.872 1.685 -0.003 0.055 0.040 -0.008 -179.4 -347.6 9.6 11.9
O5 1.327 2.696 -0.009 -0.028 -0.022 -0.022 88.1 186.7 -4.7 3.2
H6 -1.333 -2.641 -0.079 -0.020 0.011 -0.073 13.8 35.7 7.6 0.2

Sum of the work: 29.3 kcal/mol. Energy above the relaxed shape: 29.2 kcal/mol